## Reaction enthalpies from bond strengths, calculated (gas phase, 298.15 K, bond dissociation enthalpies in kcal/mol, machine-learned potential, ±0.6 kcal/mol)

COc1ccc(CC(C(C)=O)C(=O)O)cc1 + hydrogen chloride (Cl) -> O=C(O)Cl + COc1ccc(CCC(C)=O)cc1; broken C-C in COc1ccc(CC(C(C)=O)C(=O)O)cc1 82.9, Cl-H in hydrogen chloride (Cl) 103.0; formed C-Cl in O=C(O)Cl 84.1, C-H in COc1ccc(CCC(C)=O)cc1 91.9; ΔH 185.9 - 176.0 = 9.9 kcal/mol